# Bond dissociation enthalpies, computed (isolated molecules, 298.15 K, machine-learned potential, ±1.8 kJ/mol)

## NC(=O)CF

| bond | radicals formed | bond dissociation enthalpy (kJ/mol) |
| --- | --- | --- |
| C-N | [NH2] (amino radical) + O=[C]CF | 427.4 |
| C-C | N[C]=O + [CH2]F | 371.1 |
| C-F | [CH2]C(N)=O + [F] (fluorine atom) | 455.2 |
| N-H | [NH]C(=O)CF + [H] (hydrogen atom) | 486.6 |
| C-H | NC(=O)[CH]F + [H] (hydrogen atom) | 398.8 |

## CSCNCF

| bond | radicals formed | bond dissociation enthalpy (kJ/mol) |
| --- | --- | --- |
| C-S | [CH3] (methyl radical) + FCNC[S] | 312.6 |
| C-S | C[S] + [CH2]NCF | 283.8 |
| C-N | [CH2]SC + [NH]CF | 329.7 |
| C-N | CSC[NH] + [CH2]F | 384.0 |
| C-F | [CH2]NCSC + [F] (fluorine atom) | 469.7 |
| C-H | [CH2]SCNCF + [H] (hydrogen atom) | 396.2 |
| C-H | CS[CH]NCF + [H] (hydrogen atom) | 381.9 |
| N-H | CSC[N]CF + [H] (hydrogen atom) | 416.2 |
| C-H | CSCN[CH]F + [H] (hydrogen atom) | 417.5 |

## NCNC(=O)NC(F)F

| bond | radicals formed | bond dissociation enthalpy (kJ/mol) |
| --- | --- | --- |
| C-N | [NH2] (amino radical) + [CH2]NC(=O)NC(F)F | 353.5 |
| C-N | [CH2]N + [NH]C(=O)NC(F)F | 377.2 |
| C-N | [NH]CN + O=[C]NC(F)F | 407.0 |
| C-N | NCN[C]=O + [NH]C(F)F | 409.2 |
| C-N | [NH]C(=O)NCN + F[CH]F | 420.1 |
| C-F | NCNC(=O)N[CH]F + [F] (fluorine atom) | 504.5 |
| N-H | [NH]CNC(=O)NC(F)F + [H] (hydrogen atom) | 428.8 |
| C-H | N[CH]NC(=O)NC(F)F + [H] (hydrogen atom) | 387.0 |
| N-H | NC[N]C(=O)NC(F)F + [H] (hydrogen atom) | 439.0 |
| N-H | NCNC(=O)[N]C(F)F + [H] (hydrogen atom) | 454.8 |
| C-H | NCNC(=O)N[C](F)F + [H] (hydrogen atom) | 436.7 |

## CSN1CCCCC1

| bond | radicals formed | bond dissociation enthalpy (kJ/mol) |
| --- | --- | --- |
| C-S | [CH3] (methyl radical) + [S]N1CCCCC1 | 241.3 |
| N-S | C[S] + C1CC[N]CC1 | 260.6 |
| C-H | [CH2]SN1CCCCC1 + [H] (hydrogen atom) | 393.4 |
| C-H | CSN1[CH]CCCC1 + [H] (hydrogen atom) | 388.5 |
| C-H | CSN1C[CH]CCC1 + [H] (hydrogen atom) | 420.1 |
| C-H | CSN1CC[CH]CC1 + [H] (hydrogen atom) | 415.7 |